# Effects of one substituent (computed, gas phase, 298.15 K, machine-learned potential, ±0.6 kcal/mol)

## Bond dissociation enthalpy

substituent: molecule; product; bond dissociation enthalpy (kcal/mol)
4-aminophenyl: C#CCc1ccc(N)cc1; C#C[CH]c1ccc(N)cc1 + [H]; 77.7
4-methoxyphenyl: C#CCc1ccc(OC)cc1; C#C[CH]c1ccc(OC)cc1 + [H]; 78.2
4-methylphenyl: C#CCc1ccc(C)cc1; C#C[CH]c1ccc(C)cc1 + [H]; 78.6
4-nitrophenyl: C#CCc1ccc([N+](=O)[O-])cc1; C#C[CH]c1ccc([N+](=O)[O-])cc1 + [H]; 78.6
4-chlorophenyl: C#CCc1ccc(Cl)cc1; C#C[CH]c1ccc(Cl)cc1 + [H]; 78.7
4-fluorophenyl: C#CCc1ccc(F)cc1; C#C[CH]c1ccc(F)cc1 + [H]; 78.9
ethynyl: C#CCC#C; C#C[CH]C#C + [H]; 80.9
methoxy: C#CCOC; C#C[CH]OC + [H]; 83.9
carboxy: C#CCC(=O)O; C#C[CH]C(=O)O + [H]; 85.6
methoxycarbonyl: C#CCC(=O)OC; C#C[CH]C(=O)OC + [H]; 85.6
cyclopropyl: C#CCC1CC1; C#C[CH]C1CC1 + [H]; 86.3
carbamoyl: C#CCC(N)=O; C#C[CH]C(N)=O + [H]; 86.7
2-hydroxyethyl: C#CCCCO; C#C[CH]CCO + [H]; 88.4
silyl: C#CC[SiH3]; C#C[CH][SiH3] + [H]; 88.6
trimethylsilyl: C#CC[Si](C)(C)C; C#C[CH][Si](C)(C)C + [H]; 88.7
chloromethyl: C#CCCCl; C#C[CH]CCl + [H]; 89.7
tert-butyl: C#CCC(C)(C)C; C#C[CH]C(C)(C)C + [H]; 90.2
methylsulfinyl: C#CCS(C)=O; C#C[CH]S(C)=O + [H]; 90.4
methoxymethyl: C#CCCOC; C#C[CH]COC + [H]; 90.4
hydroxymethyl: C#CCCO; C#C[CH]CO + [H]; 90.7

substituent: molecule; product; bond dissociation enthalpy (kcal/mol)
vinyl: C=CC(C)(C)CC(F)(F)F; C=C[C](C)CC(F)(F)F + [CH3]; 71.5
phenyl: CC(C)(CC(F)(F)F)c1ccccc1; [CH3] + C[C](CC(F)(F)F)c1ccccc1; 74.0
ethynyl: C#CC(C)(C)CC(F)(F)F; C#C[C](C)CC(F)(F)F + [CH3]; 75.2
dimethylamino: CN(C)C(C)(C)CC(F)(F)F; C[C](CC(F)(F)F)N(C)C + [CH3]; 77.7
cyano: CC(C)(C#N)CC(F)(F)F; [CH3] + C[C](C#N)CC(F)(F)F; 79.0
carboxy: CC(C)(CC(F)(F)F)C(=O)O; [CH3] + C[C](CC(F)(F)F)C(=O)O; 79.7
methoxycarbonyl: COC(=O)C(C)(C)CC(F)(F)F; COC(=O)[C](C)CC(F)(F)F + [CH3]; 80.1
methylthio: CSC(C)(C)CC(F)(F)F; CS[C](C)CC(F)(F)F + [CH3]; 80.2
carbamoyl: CC(C)(CC(F)(F)F)C(N)=O; [CH3] + C[C](CC(F)(F)F)C(N)=O; 80.7
mercapto: CC(C)(S)CC(F)(F)F; [CH3] + C[C](S)CC(F)(F)F; 81.2
tert-butyl: CC(C)(C)C(C)(C)CC(F)(F)F; C[C](CC(F)(F)F)C(C)(C)C + [CH3]; 81.8
acetamido: CC(=O)NC(C)(C)CC(F)(F)F; C[C](CC(F)(F)F)NC(C)=O + [CH3]; 83.1
isopropyl: CC(C)C(C)(C)CC(F)(F)F; C[C](CC(F)(F)F)C(C)C + [CH3]; 83.1
methoxy: COC(C)(C)CC(F)(F)F; CO[C](C)CC(F)(F)F + [CH3]; 83.4
ethyl: CCC(C)(C)CC(F)(F)F; CC[C](C)CC(F)(F)F + [CH3]; 84.9
methylsulfonyl: CC(C)(CC(F)(F)F)S(C)(=O)=O; [CH3] + C[C](CC(F)(F)F)S(C)(=O)=O; 85.1
methyl: CC(C)(C)CC(F)(F)F; [CH3] + C[C](C)CC(F)(F)F; 85.1
hydroxy: CC(C)(O)CC(F)(F)F; [CH3] + C[C](O)CC(F)(F)F; 85.4
chloro: CC(C)(Cl)CC(F)(F)F; [CH3] + C[C](Cl)CC(F)(F)F; 86.0
fluoro: CC(C)(F)CC(F)(F)F; [CH3] + C[C](F)CC(F)(F)F; 90.1

## Cleavage of the disulfide with hydrogen with [H][H]

substituent: molecule; product; reaction enthalpy (kcal/mol)
phenoxy: c1ccc(OCSSCOc2ccccc2)cc1; SCOc1ccccc1 + SCOc1ccccc1; -4.0
hydroxymethyl: OCCSSCOc1ccccc1; OCCS + SCOc1ccccc1; -3.8
H: CSSCOc1ccccc1; CS + SCOc1ccccc1; -3.7
allyl: C=CCCSSCOc1ccccc1; C=CCCS + SCOc1ccccc1; -3.5
trimethylsilyl: C[Si](C)(C)CSSCOc1ccccc1; C[Si](C)(C)CS + SCOc1ccccc1; -2.5
2-thienyl: c1ccc(OCSSCc2cccs2)cc1; SCOc1ccccc1 + SCc1cccs1; -0.8
4-chlorophenyl: Clc1ccc(CSSCOc2ccccc2)cc1; SCOc1ccccc1 + SCc1ccc(Cl)cc1; -0.5